Reaction energies (computed, gas phase, 298.15 K, machine-learned potential, ±2 kJ/mol)

reaction: type; heat of reaction (kJ/mol); Gibbs energy of reaction (kJ/mol); log10 K
C=CC1CN1C(C)=O + hydrogen, [H][H] -> CCC1CN1C(C)=O: hydrogenation of the C=C bond; -126.3; -92.2; 16.1
CC(C)c1cccc(NCC2CC2)c1 + nitric acid, O[N+](=O)[O-] -> CC(C)c1cccc(NCC2CC2)c1[N+](=O)[O-] + water, O: nitration of the aromatic ring with nitric acid; -119.2; -111.4; 19.5
acetylcyclobutane, CC(=O)C1CCC1 + chlorine, ClCl -> CC(=O)C1(Cl)CCC1 + hydrogen chloride, Cl: chlorination of a saturated carbon; -128.1; -124.4; 21.8